Bond dissociation enthalpies of CC(c1ccccc1)S(N)(=O)=O, computed (gas phase, 298.15 K, from a machine-learned potential, ±0.5 kcal/mol)

| bond | radicals formed | bond dissociation enthalpy (kcal/mol) |
| --- | --- | --- |
| C-S | C[CH]c1ccccc1 + N[S](=O)=O | 63.1 |
| N-S | CC(c1ccccc1)[S](=O)=O + [NH2] | 77.4 |
| C-C | [CH3] + NS(=O)(=O)[CH]c1ccccc1 | 82.1 |
| C-H | C[C](c1ccccc1)S(N)(=O)=O + [H] | 91.8 |
| C-H | [CH2]C(c1ccccc1)S(N)(=O)=O + [H] | 102.4 |
| C-C | C[CH]S(N)(=O)=O + [c]1ccccc1 | 102.7 |
| N-H | CC(c1ccccc1)S([NH])(=O)=O + [H] | 106.7 |
| C-H | CC(c1[c]cccc1)S(N)(=O)=O + [H] | 112.6 |
| C-H | CC(c1c[c]ccc1)S(N)(=O)=O + [H] | 112.8 |
| C-H | CC(c1cc[c]cc1)S(N)(=O)=O + [H] | 113.0 |